Bond dissociation enthalpies (computed, isolated molecules, 298.15 K, machine-learned potential, ±0.03 eV)

N#CCc1ccc(Br)o1

bond,radicals formed,bond dissociation enthalpy (eV)
C-H,N#CCc1c[c]c(Br)o1 + hydrogen atom ([H]),5.263
C-H,N#CCc1[c]cc(Br)o1 + hydrogen atom ([H]),5.179
C-C,[CH2]C#N + Brc1cc[c]o1,4.425
C-C,[C]#N + [CH2]c1ccc(Br)o1,4.374
C-Br,N#CCc1cc[c]o1 + bromine atom ([Br]),3.661
C-H,N#C[CH]c1ccc(Br)o1 + hydrogen atom ([H]),3.358

N#Cc1ccc(-c2ccc(-c3ccco3)o2)cc1

bond,radicals formed,bond dissociation enthalpy (eV)
C-C,N#Cc1ccc(-c2cc[c]o2)cc1 + [c]1ccco1,5.895
C-C,[C]#N + [c]1ccc(-c2ccc(-c3ccco3)o2)cc1,5.827
C-C,N#Cc1cc[c]cc1 + [c]1ccc(-c2ccco2)o1,5.606
C-H,N#Cc1ccc(-c2c[c]c(-c3ccco3)o2)cc1 + hydrogen atom ([H]),5.250
C-H,N#Cc1ccc(-c2ccc(-c3[c]cco3)o2)cc1 + hydrogen atom ([H]),5.233
C-H,N#Cc1ccc(-c2ccc(-c3cc[c]o3)o2)cc1 + hydrogen atom ([H]),5.220
C-H,N#Cc1ccc(-c2ccc(-c3c[c]co3)o2)cc1 + hydrogen atom ([H]),5.212
C-H,N#Cc1ccc(-c2[c]cc(-c3ccco3)o2)cc1 + hydrogen atom ([H]),5.194
C-H,N#Cc1[c]cc(-c2ccc(-c3ccco3)o2)cc1 + hydrogen atom ([H]),4.961
C-H,N#Cc1c[c]c(-c2ccc(-c3ccco3)o2)cc1 + hydrogen atom ([H]),4.917

N#Cc1ccc(-c2ccc(S)o2)cc1

bond,radicals formed,bond dissociation enthalpy (eV)
C-C,[C]#N + Sc1ccc(-c2cc[c]cc2)o1,5.816
C-C,N#Cc1cc[c]cc1 + Sc1cc[c]o1,5.549
C-H,N#Cc1ccc(-c2c[c]c(S)o2)cc1 + hydrogen atom ([H]),5.230
C-H,N#Cc1ccc(-c2[c]cc(S)o2)cc1 + hydrogen atom ([H]),5.182
C-H,N#Cc1[c]cc(-c2ccc(S)o2)cc1 + hydrogen atom ([H]),4.968
C-H,N#Cc1c[c]c(-c2ccc(S)o2)cc1 + hydrogen atom ([H]),4.919
C-S,N#Cc1ccc(-c2cc[c]o2)cc1 + sulfanyl radical ([SH]),4.125
S-H,N#Cc1ccc(-c2ccc([S])o2)cc1 + hydrogen atom ([H]),3.090